Enthalpies of isomers, computed (gas phase, 298.15 K)

C12H12BNO2S (±1.1 kJ/mol):

isomer	relative enthalpy (kJ/mol)
C=C[C@@H](S/C=C\B(O)O)c1ccc(C#N)cc1	0.0
C=C[C@@H](S/C=C/B(O)O)c1ccc(C#N)cc1	0.7

C8H8O3 (±0.9 kJ/mol):

isomer	relative enthalpy (kJ/mol)
C=C/C=C(/C(=O)O)C(=O)C=C	6.1
C=C/C=C(\C(=O)O)C(=O)C=C	0.0

C6H8O3S (±1.9 kJ/mol):

isomer	relative enthalpy (kJ/mol)
CS[C@@H]1C[C@H](C=O)OC1=O	0.0
CS(=O)(=O)CC#CCC=O	204.1
COC(=O)C(=S)C[C@@H]1CO1	162.5

C4H6BrNS (±1.4 kJ/mol):

isomer	relative enthalpy (kJ/mol)
N#CC[C@@H](Br)CS	0.0
CSC[C@@H](Br)C#N	29.6

C3H4Cl3NS (±0.8 kJ/mol):

isomer	relative enthalpy (kJ/mol)
Cl[C@@H]1N[C@@H](Cl)[C@H](Cl)S1	0.0
Cl[C@@H]1N[C@H](Cl)S[C@H]1Cl	1.4
Cl[C@@H]1N[C@H](Cl)S[C@@H]1Cl	4.1
Cl[C@@H]1N[C@@H](Cl)[C@@H](Cl)S1	4.9

C8H15BO2 (±0.9 kJ/mol):

isomer	relative enthalpy (kJ/mol)
OB(O)[C@@H]1CC[C@H]2CC[C@H]2C1	0.0
OB(O)[C@@H]1CC[C@@H]2CC[C@@H]2C1	1.5
OB(O)[C@@H]1CC[C@H]2CC[C@@H]2C1	19.5
OB(O)[C@@H]1CC[C@@H]2CC[C@H]2C1	21.2

C10H12O (±0.9 kJ/mol):

isomer	relative enthalpy (kJ/mol)
CC/C=C\c1cccc(O)c1	8.5
CC/C=C/c1cccc(O)c1	0.0

C5H5F3S (±1.7 kJ/mol):

isomer	relative enthalpy (kJ/mol)
C#CCSCC(F)(F)F	83.4
FC(F)(F)CC#CCS	68.8
CSC#CCC(F)(F)F	72.0
CSC=C=CC(F)(F)F	72.6
FC(F)(F)/C=C/C=C/S	0.0